Computed reaction thermochemistry (isolated molecules, 298.15 K, ±0.03 eV):

reaction	type	reaction enthalpy (eV)	ΔG (eV)
NC(C[N+](=O)[O-])C[N+](=O)[O-] + C (methane) -> CC[N+](=O)[O-] + NCC[N+](=O)[O-]	exchange of groups with methane	0.126	-0.013
NC(C[N+](=O)[O-])C[N+](=O)[O-] + ClCl (chlorine) -> NC(C[N+](=O)[O-])C(Cl)[N+](=O)[O-] + Cl (hydrogen chloride)	chlorination of a saturated carbon	-1.128	-1.097
NC(C[N+](=O)[O-])C[N+](=O)[O-] + ClCl (chlorine) -> NC(Cl)(C[N+](=O)[O-])C[N+](=O)[O-] + Cl (hydrogen chloride)	chlorination of a saturated carbon	-1.387	-1.353
NC(C[N+](=O)[O-])C[N+](=O)[O-] + C (methane) -> CC(N)C[N+](=O)[O-] + C[N+](=O)[O-] (nitromethane)	exchange of groups with methane	0.102	-0.027
NC(C[N+](=O)[O-])C[N+](=O)[O-] + 3 [H][H] (hydrogen) -> NCC(N)C[N+](=O)[O-] + 2 O (water)	reduction of the nitro group with hydrogen	-4.635	-4.491